Proton affinities (computed, isolated molecules, 298.15 K, machine-learned potential, ±0.6 kcal/mol)

**N#CC1(C(F)(F)F)CCCSC1**

ion formed,atom,proton affinity (kcal/mol)
N#CC1(C(F)(F)F)CCC[SH+]C1,S,192.1
[NH+]#CC1(C(F)(F)F)CCCSC1,N,187.6

**COC1CC1C**

ion formed,atom,proton affinity (kcal/mol)
C[OH+]C1CC1C,O,194.0

**O=C(CBr)CCc1ccccc1**

ion formed,atom,proton affinity (kcal/mol)
[OH+]=C(CBr)CCc1ccccc1,O,201.4

**N#Cc1cccc(OP(=O)(O)O)c1**

ion formed,atom,proton affinity (kcal/mol)
N#Cc1cccc(OP(O)(O)=[OH+])c1,O,197.7
[NH+]#Cc1cccc(OP(=O)(O)O)c1,N,195.0
N#Cc1cccc([OH+]P(=O)(O)O)c1,O,167.6
N#Cc1cccc(OP(=O)(O)[OH2+])c1,O,164.1

**Oc1cncc(-c2ccccc2)c1**

ion formed,atom,proton affinity (kcal/mol)
Oc1c[nH+]cc(-c2ccccc2)c1,N,226.5
[OH2+]c1cncc(-c2ccccc2)c1,O,173.8

**Nc1csc(NS(=O)(=O)c2cccc([N+](=O)[O-])c2)c1**

ion formed,atom,proton affinity (kcal/mol)
[NH3+]c1csc(NS(=O)(=O)c2cccc([N+](=O)[O-])c2)c1,N,212.8
Nc1csc(NS(=O)(=[OH+])c2cccc([N+](=O)[O-])c2)c1,O,191.0